Proton affinities, computed (gas phase, 298.15 K, from a machine-learned potential, ±2 kJ/mol):

**CP(C)c1ccccn1 (2-dimethylphosphinopyridine)**

ion formed: atom; proton affinity (kJ/mol)
C[PH+](C)c1ccccn1: P; 963.4
CP(C)c1cccc[nH+]1: N; 953.1

**C=C(C)C(CO)CCO**

C=C(C)C(C[OH2+])CCO: O; 888.2